## Isomers of C6H9BO4, computed (gas phase, 298.15 K, machine-learned potential, ±0.02 eV)

| isomer | ΔH relative to the lowest isomer listed (eV) |
| --- | --- |
| C=CC(=O)CCC(=O)B(O)O | 0.000 |
| C=CCC(=O)CC(=O)B(O)O | 0.135 |
| CC(=O)O[C@@H]1C=C(B(O)O)C1 | 0.218 |
| O=C(CC(=O)C1CC1)B(O)O | 0.235 |
| O=C(/C=C\B(O)O)C[C@@H]1CO1 | 0.882 |
| O=C[C@@H](/C=C\B(O)O)[C@H]1CO1 | 1.164 |